A relaxed molecule: calculated positions (Å); atoms in the order of the SMILES, hydrogens last

atom x y z
C1 -1.611 1.616 -2.169
C2 -0.936 0.717 -1.450
C3 0.142 -0.141 -2.039
C4 -1.217 0.512 0.018
C5 -0.062 0.959 0.865
C6 0.745 0.163 1.553
O7 0.536 -1.213 1.547
C8 1.442 -1.940 2.224
F9 1.490 -1.614 3.517
F10 1.106 -3.210 2.121
F11 2.677 -1.786 1.740
H12 -2.389 2.222 -1.723
H13 -1.403 1.763 -3.220
H14 -0.112 -1.197 -1.935
H15 0.292 0.079 -3.093
H16 1.087 0.010 -1.513
H17 -1.418 -0.543 0.208
H18 -2.106 1.079 0.297
H19 0.160 2.017 0.905
H20 1.577 0.506 2.147

Bonds of each atom but hydrogen, with their lengths:
C1: C2 1.334, H12 1.082, H13 1.081
C2: C1 1.334, C3 1.498, C4 1.509
C3: C2 1.498, H14 1.091, H15 1.087, H16 1.092
C4: C2 1.509, C5 1.500, H17 1.091, H18 1.091
C5: C4 1.500, C6 1.326, H19 1.082
C6: C5 1.326, O7 1.392, H20 1.078
O7: C6 1.392, C8 1.345
C8: O7 1.345, F9 1.334, F10 1.318, F11 1.335
F9: C8 1.334
F10: C8 1.318
F11: C8 1.335

Double bonds: C1=C2, C5=C6

C5=C6 Z: C4 and O7 on the same side

SMILES: C=C(C)C/C=C\OC(F)(F)F